**Computed reaction enthalpies from bond strengths (gas phase, 298.15 K, bond dissociation enthalpies in kcal/mol, from a machine-learned potential, ±0.6 kcal/mol)**

CON1CCN(C(C)=O)CC1 + BrBr → CC(=O)Br + CON1CCN(Br)CC1
Broken: C-N in CON1CCN(C(C)=O)CC1 90.8, Br-Br in BrBr 46.0
Formed: C-Br in CC(=O)Br 69.3, N-Br in CON1CCN(Br)CC1 48.1
ΔH = 136.8 - 117.4 = 19.4 kcal/mol

CC(C)c1cnc(C(C)(C)C)nc1 + O → CC(C)c1cnc(O)nc1 + CC(C)C
Broken: C-C in CC(C)c1cnc(C(C)(C)C)nc1 98.6, O-H in O 118.6
Formed: C-O in CC(C)c1cnc(O)nc1 117.7, C-H in CC(C)C 96.8
ΔH = 217.2 - 214.5 = 2.7 kcal/mol

CC(=O)Oc1cccc(CCC2CC2)c1 + [H][H] → CC(=O)Oc1ccccc1 + CCC1CC1
Broken: C-C in CC(=O)Oc1cccc(CCC2CC2)c1 104.3, H-H in [H][H] 104.1
Formed: C-H in CC(=O)Oc1ccccc1 112.9, C-H in CCC1CC1 101.4
ΔH = 208.4 - 214.3 = -5.9 kcal/mol